## Electron affinities of radicals (computed, isolated molecules, 298.15 K, ±0.5 kcal/mol)

radical: anion, electron affinity (kcal/mol)
[CH2]S(=O)(=O)CC(=S)CN: [CH2-]S(=O)(=O)CC(=S)CN, 63.1
CS(=O)(=O)[CH]C(=S)CN: CS(=O)(=O)[CH-]C(=S)CN, 76.5